Relaxed molecules: calculated positions (Å); atoms in the order of the SMILES, hydrogens last

COC(=O)CC(=O)OCC=O:

Bonds of each atom but hydrogen, with their lengths:
C1: O2 1.44, H12 1.08, H13 1.10, H14 1.08
O2: C1 1.44, C3 1.33
C3: O2 1.33, O4 1.20, C5 1.51
O4: C3 1.20
C5: C3 1.51, C6 1.50, H15 1.09, H16 1.09
C6: C5 1.50, O7 1.21, O8 1.34
O7: C6 1.21
O8: C6 1.34, C9 1.42
C9: O8 1.42, C10 1.51, H17 1.09, H18 1.10
C10: C9 1.51, O11 1.20, H19 1.10
O11: C10 1.20

Double bonds: C3=O4, C6=O7, C10=O11

19
COC(=O)CC(=O)OCC=O
C 0.43 1.62 3.19
O 1.22 1.19 2.07
C 0.51 0.78 1.02
O -0.69 0.75 0.97
C 1.43 0.37 -0.11
C 0.61 -0.12 -1.27
O 0.31 0.53 -2.24
O 0.22 -1.39 -1.08
C -0.69 -1.88 -2.06
C -2.04 -1.21 -1.95
O -2.95 -1.49 -2.68
H 1.14 1.94 3.94
H -0.22 2.45 2.89
H -0.18 0.80 3.55
H 2.02 1.23 -0.43
H 2.10 -0.41 0.25
H -0.80 -2.95 -1.87
H -0.29 -1.73 -3.07
H -2.14 -0.47 -1.14

COc1ccc([C@@H]2C[C@H]2[C@H]2CO2)cc1:

Bonds of each atom but hydrogen, with their lengths:
C1: O2 1.42, H15 1.09, H16 1.09, H17 1.09
O2: C1 1.42, C3 1.36
C3: O2 1.36, C4 1.39, C14 1.40
C4: C3 1.39, C5 1.39, H18 1.09
C5: C4 1.39, C6 1.39, H19 1.08
C6: C5 1.39, C7 1.48, C13 1.40
C7: C6 1.48, C8 1.50, C9 1.51, H20 1.08
C8: C7 1.50, C9 1.50, H21 1.09, H22 1.08
C9: C7 1.51, C8 1.50, C10 1.49, H23 1.08
C10: C9 1.49, C11 1.46, O12 1.43, H24 1.09
C11: C10 1.46, O12 1.43, H25 1.08, H26 1.08
O12: C10 1.43, C11 1.43
C13: C6 1.40, C14 1.38, H27 1.08
C14: C3 1.40, C13 1.38, H28 1.08

Aromatic bonds: C3:C4, C3:C14, C4:C5, C5:C6, C6:C13, C13:C14

28
COc1ccc([C@@H]2C[C@H]2[C@H]2CO2)cc1
C -0.30 -4.06 -3.09
O -0.89 -3.75 -1.84
C -0.69 -2.49 -1.37
C 0.03 -1.50 -2.03
C 0.17 -0.25 -1.45
C -0.39 0.05 -0.21
C -0.25 1.39 0.41
C 1.04 2.15 0.32
C 0.61 1.57 1.64
C 0.15 2.47 2.73
C 0.89 3.67 3.11
O -0.31 3.76 2.33
C -1.11 -0.96 0.44
C -1.27 -2.21 -0.13
H -0.55 -5.10 -3.28
H -0.71 -3.44 -3.89
H 0.78 -3.94 -3.06
H 0.48 -1.69 -3.00
H 0.73 0.52 -1.97
H -1.14 2.01 0.41
H 0.97 3.23 0.21
H 1.87 1.68 -0.18
H 1.14 0.69 1.97
H -0.48 2.00 3.49
H 0.80 4.06 4.11
H 1.79 3.91 2.57
H -1.56 -0.75 1.40
H -1.82 -2.99 0.37

COC(=O)[C@@](N)(C#N)C[C@@H]1CO1:

Bonds of each atom but hydrogen, with their lengths:
C1: O2 1.43, H13 1.09, H14 1.09, H15 1.09
O2: C1 1.43, C3 1.33
C3: O2 1.33, O4 1.21, C5 1.53
O4: C3 1.21
C5: C3 1.53, N6 1.45, C7 1.47, C9 1.54
N6: C5 1.45, H16 1.01, H17 1.02
C7: C5 1.47, N8 1.15
N8: C7 1.15
C9: C5 1.54, C10 1.50, H18 1.09, H19 1.09
C10: C9 1.50, C11 1.46, O12 1.43, H20 1.08
C11: C10 1.46, O12 1.43, H21 1.09, H22 1.08
O12: C10 1.43, C11 1.43

Double bond: C3=O4
Triple bond: C7#N8

22
COC(=O)[C@@](N)(C#N)C[C@@H]1CO1
C 0.25 -0.85 -2.74
O 0.78 -0.25 -1.55
C 0.64 -0.98 -0.45
O 0.24 -2.12 -0.41
C 1.01 -0.22 0.83
N 1.59 -1.09 1.84
C 1.95 0.88 0.55
N 2.68 1.75 0.36
C -0.30 0.36 1.40
C -1.03 1.28 0.46
C -2.49 1.34 0.48
O -1.80 0.63 -0.55
H -0.83 -0.95 -2.64
H 0.50 -0.16 -3.54
H 0.71 -1.82 -2.90
H 1.04 -1.94 1.86
H 2.53 -1.37 1.56
H -0.04 0.89 2.32
H -0.94 -0.48 1.66
H -0.48 2.14 0.11
H -3.03 0.71 1.18
H -2.99 2.24 0.16